Relaxed molecules: calculated positions (Å); atoms in no particular order

C1: at (-1.76, -0.21, 0.46)
H2: at (3.09, -0.07, -0.24)
H3: at (-3.24, -1.15, -0.77)
O4: at (-1.88, -0.27, -1.98)
S5: at (0.92, -0.96, 0.00)
H6: at (-2.37, 0.68, 0.57)
C7: at (1.72, 1.52, 0.45)
H8: at (2.58, -0.21, 1.46)
C9: at (0.22, 1.41, 0.61)
H10: at (2.15, 2.11, 1.26)
H11: at (-1.68, -1.96, -0.81)
O12: at (0.90, -1.12, -1.44)
H13: at (-0.95, -0.43, -2.18)
O14: at (0.87, -2.13, 0.82)
H15: at (-0.38, 2.28, 0.82)
C16: at (2.28, 0.10, 0.46)
C17: at (-0.33, 0.21, 0.44)
H18: at (-1.94, -0.85, 1.33)
C19: at (-2.17, -0.98, -0.79)
H20: at (1.95, 2.03, -0.48)

Bonds of each atom but hydrogen, with their lengths:
C1: H6 1.08, C17 1.49, H18 1.09, C19 1.52
O4: H13 0.96, C19 1.42
S5: O12 1.45, O14 1.43, C16 1.78, C17 1.77
C7: C9 1.51, H10 1.09, C16 1.53, H20 1.09
C9: C7 1.51, H15 1.08, C17 1.33
O12: S5 1.45
O14: S5 1.43
C16: H2 1.08, S5 1.78, C7 1.53, H8 1.09
C17: C1 1.49, S5 1.77, C9 1.33
C19: C1 1.52, H3 1.08, O4 1.42, H11 1.10

Double bonds: S5=O12, S5=O14, C9=C17

SMILES: O=S1(=O)CCC=C1CCO

Atoms in the order of the SMILES: O12, S5, O14, C16, C7, C9, C17, C1, C19, O4

C1: at (-0.25, 2.05, 1.95)
S2: at (-0.03, -1.19, 1.24)
C3: at (3.11, -1.60, -1.29)
C4: at (-2.09, -0.34, -0.46)
H5: at (-0.77, 1.57, -1.46)
C6: at (2.20, -1.84, -0.18)
H7: at (2.82, -0.76, -1.95)
H8: at (-2.65, -1.63, -2.01)
H9: at (-1.26, -2.22, -0.94)
H10: at (-1.12, 2.18, 2.60)
C11: at (-1.28, 0.05, 0.75)
H12: at (-0.01, 3.01, -0.58)
H13: at (-2.84, 0.40, -0.73)
C14: at (1.12, -1.05, -0.04)
C15: at (-0.66, 1.43, 0.65)
H16: at (-1.94, 0.05, 1.62)
O17: at (4.11, -2.25, -1.51)
C18: at (-1.99, -1.45, -1.17)
H19: at (2.43, -2.65, 0.50)
H20: at (0.45, 1.42, 2.48)
C21: at (-0.47, 2.03, -0.53)
H22: at (0.93, -0.25, -0.75)
H23: at (0.21, 3.03, 1.79)

Bonds of each atom but hydrogen, with their lengths:
C1: H10 1.09, C15 1.50, H20 1.08, H23 1.09
S2: C11 1.83, C14 1.73
C3: C6 1.46, H7 1.11, O17 1.21
C4: C11 1.51, H13 1.09, C18 1.32
C6: C3 1.46, C14 1.35, H19 1.08
C11: S2 1.83, C4 1.51, C15 1.52, H16 1.09
C14: S2 1.73, C6 1.35, H22 1.09
C15: C1 1.50, C11 1.52, C21 1.34
O17: C3 1.21
C18: C4 1.32, H8 1.08, H9 1.09
C21: H5 1.08, H12 1.08, C15 1.34

Double bonds: C3=O17, C4=C18, C6=C14, C15=C21

SMILES: C=C[C@@H](S/C=C/C=O)C(=C)C

Atoms in the order of the SMILES: C18, C4, C11, S2, C14, C6, C3, O17, C15, C21, C1